Deprotonation enthalpies (computed, gas phase, 298.15 K, ±0.5 kcal/mol)

**CC(=O)Nc1cc(CN)ncn1**

| ion formed | atom | deprotonation enthalpy (kcal/mol) |
| --- | --- | --- |
| CC(=O)[N-]c1cc(CN)ncn1 | N | 342.1 |
| [CH2-]C(=O)Nc1cc(CN)ncn1 | C | 358.4 |
| CC(=O)Nc1cc(C[NH-])ncn1 | N | 380.9 |

**CN(C)N1CCC(CN)CC1=O**

| ion formed | atom | deprotonation enthalpy (kcal/mol) |
| --- | --- | --- |
| CN(C)N1CCC(CN)[CH-]C1=O | C | 369.4 |
| CN(C)N1CCC(C[NH-])CC1=O | N | 387.1 |

**CC1CCCC1C(=O)O**

| ion formed | atom | deprotonation enthalpy (kcal/mol) |
| --- | --- | --- |
| CC1CCCC1C(=O)[O-] | O | 344.7 |
| CC1CCC[C-]1C(=O)O | C | 367.8 |

**CCOC(=O)CBr**

| ion formed | atom | deprotonation enthalpy (kcal/mol) |
| --- | --- | --- |
| CCOC(=O)[CH-]Br | C | 360.8 |

**CC(=O)ON=CC(F)F**

| ion formed | atom | deprotonation enthalpy (kcal/mol) |
| --- | --- | --- |
| [CH2-]C(=O)ON=CC(F)F | C | 358.2 |